Computed electron affinities of radicals (gas phase, 298.15 K, ±2 kJ/mol)

| radical | anion | electron affinity (kJ/mol) |
| --- | --- | --- |
| CN(C)C1=C[N]C(Br)=N1 | CN(C)c1c[n-]c(Br)n1 | 217.1 |
| CN(C)C1=C[N]C(C(=O)O)=N1 | CN(C)c1c[n-]c(C(=O)O)n1 | 263.2 |
| CN(C)c1c[nH]c(C([O])=O)n1 | CN(C)c1c[nH]c(C(=O)[O-])n1 | 335.6 |
| CCC1=NC([N+](=O)[O-])=C[N]1 | CCc1nc([N+](=O)[O-])c[n-]1 | 347.4 |